## Dissociation curves of CNC(C)=O and OC=O, O···H, computed (isolated molecules, molecules kept rigid in the shapes that they have in contact, zero with the same shapes far apart, from a machine-learned potential, ±0.4 kJ/mol)

distance (Å),energy (kJ/mol)
1.22,-18
1.42,-71
1.62,-82
1.82,-77
2.02,-66
2.32,-49
2.62,-36
3.12,-22
3.62,-14
4.62,-6
5.62,-3
7.62,-1